# Computed conformers (gas phase, atoms numbered as in the SMILES, hydrogens last, from a machine-learned potential, ±0.1 kcal/mol)

## O=C(O)[C@H]1CCC[C@H](Cc2ccccc2)O1

| conformer | shape | energy above the lowest (kcal/mol) |
| --- | --- | --- |
| 1 | O1-C2-O3-H17 -178°; O1-C2-C4-C5 29°; C7-C8-C9-C10 66°; C8-C9-C10-C11 -104°; C2 on C4 axial; C9 on C8 equatorial; hydrogen bond O3-H···O16 2.01 Å | 0.00 |
| 2 | O1-C2-O3-H17 -1°; O1-C2-C4-C5 -125°; C7-C8-C9-C10 67°; C8-C9-C10-C11 -105°; C2 on C4 axial; C9 on C8 equatorial | 0.19 |
| 3 | O1-C2-O3-H17 0°; O1-C2-C4-C5 28°; C7-C8-C9-C10 66°; C8-C9-C10-C11 -102°; C2 on C4 axial; C9 on C8 equatorial | 0.57 |
| 4 | O1-C2-O3-H17 -1°; O1-C2-C4-C5 -124°; C7-C8-C9-C10 -53°; C8-C9-C10-C11 -75°; C2 on C4 axial; C9 on C8 equatorial | 0.72 |
| 5 | O1-C2-O3-H17 0°; O1-C2-C4-C5 31°; C7-C8-C9-C10 -53°; C8-C9-C10-C11 103°; C2 on C4 axial; C9 on C8 equatorial | 1.07 |

## O=C(O)[C@H]1CCC[C@@H](Cc2ccccc2)O1

| conformer | shape | energy above the lowest (kcal/mol) |
| --- | --- | --- |
| 1 | O1-C2-O3-H17 -179°; O1-C2-C4-C5 44°; C7-C8-C9-C10 180°; C8-C9-C10-C11 -95°; C2 on C4 equatorial; C9 on C8 equatorial; hydrogen bond O3-H···O16 1.90 Å | 0.00 |
| 2 | O1-C2-O3-H17 179°; O1-C2-C4-C5 69°; C7-C8-C9-C10 63°; C8-C9-C10-C11 -92°; C2 on C4 equatorial; C9 on C8 equatorial; hydrogen bond O3-H···O16 1.89 Å | 0.64 |
| 3 | O1-C2-O3-H17 -180°; O1-C2-C4-C5 60°; C7-C8-C9-C10 -159°; C8-C9-C10-C11 137°; C2 on C4 equatorial; C9 on C8 equatorial; hydrogen bond O3-H···O16 1.89 Å | 1.95 |
| 4 | O1-C2-O3-H17 1°; O1-C2-C4-C5 -109°; C7-C8-C9-C10 53°; C8-C9-C10-C11 -108°; C2 on C4 equatorial; C9 on C8 equatorial | 2.53 |
| 5 | O1-C2-O3-H17 1°; O1-C2-C4-C5 -109°; C7-C8-C9-C10 -66°; C8-C9-C10-C11 -77°; C2 on C4 equatorial; C9 on C8 equatorial | 2.68 |

## O=C(O)[C@H]1CCC[C@H](F)O1

| conformer | shape | energy above the lowest (kcal/mol) |
| --- | --- | --- |
| 1 | O1-C2-O3-H11 180°; O1-C2-C4-C5 55°; C2 on C4 equatorial; F9 on C8 axial; hydrogen bond O3-H···O10 1.91 Å | 0.00 |
| 2 | O1-C2-O3-H11 1°; O1-C2-C4-C5 -106°; C2 on C4 equatorial; F9 on C8 axial | 1.34 |
| 3 | O1-C2-O3-H11 0°; O1-C2-C4-C5 -115°; C2 on C4 axial; F9 on C8 equatorial | 3.68 |
| 4 | O1-C2-O3-H11 -179°; O1-C2-C4-C5 28°; C2 on C4 axial; F9 on C8 equatorial; hydrogen bond O3-H···O10 2.04 Å | 3.96 |
| 5 | O1-C2-O3-H11 -179°; O1-C2-C4-C5 50°; hydrogen bond O3-H···O10 1.92 Å | 4.13 |